Conformers of CN[C@](NO)(OC(=O)[C@H]1C[C@H](O)[C@@H](Cl)[C@H]2S[C@@]12O)[P@@](C)CS, calculated (gas phase, atoms numbered as in the SMILES, hydrogens last, ±0.4 kJ/mol)

| conformer | shape | energy above the lowest (kJ/mol) |
| --- | --- | --- |
| 1 | C1-N2-C3-N4 169°; N2-C3-N4-O5 170°; C3-N4-O5-H28 121°; N2-C3-O6-C7 47°; C3-O6-C7-O8 1°; hydrogen bond N2-H···O8 2.25 Å; hydrogen bond O18-H···O8 1.99 Å | 0.00 |
| 2 | C1-N2-C3-N4 -180°; N2-C3-N4-O5 -46°; C3-N4-O5-H28 -117°; N2-C3-O6-C7 29°; C3-O6-C7-O8 6°; hydrogen bond O18-H···O8 1.98 Å | 7.38 |
| 3 | C1-N2-C3-N4 -60°; N2-C3-N4-O5 -170°; C3-N4-O5-H28 43°; N2-C3-O6-C7 -39°; C3-O6-C7-O8 -7°; hydrogen bond N2-H···O8 2.03 Å; hydrogen bond O18-H···O8 2.00 Å | 16.98 |
| 4 | C1-N2-C3-N4 -72°; N2-C3-N4-O5 -61°; C3-N4-O5-H28 56°; N2-C3-O6-C7 145°; C3-O6-C7-O8 15°; hydrogen bond N4-H···O8 2.14 Å; hydrogen bond O5-H···N2 2.19 Å; hydrogen bond O18-H···O8 2.05 Å | 20.68 |